Geometry, calculated (isolated molecules, Å, at the energy minimum)

CO[C@H]1NCC[C@]1(O)S[C@@H](c1nnn[nH]1)S(C)(=O)=O, C8H15N5O4S2

Rotational constants (GHz): 0.460, 0.262, 0.208

34
C8H15N5O4S2
C -0.9016 -0.8067 1.0306
H -0.3686 2.4591 -2.6747
S 1.8087 2.0158 -1.9151
H -0.1252 -2.6235 0.6654
H -1.6017 -1.8868 3.3180
O 2.7973 2.7760 -1.1909
C -1.9527 -2.4596 -0.3127
H -1.4163 -2.9363 -1.1330
H 0.0580 3.4267 -1.2277
N 2.2684 -1.2658 0.2323
C 1.2002 0.7691 -0.7584
H -2.0769 1.2543 0.7993
H 0.1219 -0.5718 1.3302
N 3.5876 0.4188 0.0054
S -0.0711 -0.2300 -1.5533
H 0.7157 1.3433 0.0358
H -2.7690 -3.1150 -0.0151
O 2.1773 1.3712 -3.1359
N 3.5070 -1.5618 0.7091
C -1.5290 -0.8005 3.3045
C 2.3409 -0.0263 -0.2041
H -2.2684 -0.3680 3.9709
H -2.6781 -1.0014 -1.7942
H 0.7640 3.8434 -2.8201
C 0.4037 3.0396 -2.1817
H -3.3646 -0.8054 -0.1766
O -1.8026 -0.3026 2.0058
H -0.5277 -0.5023 3.6268
C -2.4668 -1.0785 -0.7293
H 3.9757 1.3212 -0.2290
C -1.3539 -0.1314 -0.2759
N 4.3065 -0.5604 0.5715
N -1.0358 -2.2159 0.8222
O -1.7228 1.2117 -0.1005

CO[C@H]1NCC[C@@]1(O)S[C@H](c1nnn[nH]1)S(C)(=O)=O, C8H15N5O4S2

Rotational constants (GHz): 0.533, 0.237, 0.214

34
C8H15N5O4S2
O -0.4018 -1.8951 1.5996
O 0.6800 -2.3755 -0.9503
C 1.1125 1.6746 1.8943
H -1.1790 -0.9566 4.1471
H -1.4724 -0.9661 -0.6601
H -1.8471 0.1212 2.8868
C -2.1729 1.3361 -1.6981
C 0.6413 -1.0122 -1.2609
O 1.4503 -1.0813 3.0411
N 0.5463 2.8496 2.0564
H -2.5520 1.0046 -2.6631
C -0.8248 -0.5728 -1.4518
H -2.0978 2.4185 -1.6739
O -0.8677 0.8337 -1.4682
H -1.7222 -1.9936 -2.5824
H 2.9477 0.9278 2.6625
H -0.0370 -0.9053 -4.4847
H -0.4179 0.8247 0.7262
C 0.5324 0.5220 1.1643
H 2.0993 -1.4326 -2.8090
H -2.8593 1.0019 -0.9126
H 0.3275 -2.4848 -0.0561
N 2.2973 1.6843 2.5205
S 0.2335 -0.8274 2.3283
N -1.1990 -1.1442 -2.7231
N 1.4230 3.5784 2.7980
H -0.5269 0.6981 3.9565
N 2.4747 2.8876 3.0842
H 1.3612 0.1856 -2.8892
C 0.0196 -1.4056 -3.5200
S 1.6725 0.0027 -0.1387
C -0.9564 -0.1577 3.4432
C 1.1808 -0.8658 -2.6786
H 0.1345 -2.4748 -3.6882

CO[C@H]1NCC[C@H]2[C@H](Br)OCCN[C@]21P(C)C, C11H22BrN2O2P

Rotational constants (GHz): 0.479, 0.261, 0.236

39
C11H22BrN2O2P
C 1.0373 0.7510 -2.1915
C 0.0830 -0.7357 2.5984
O 2.2822 -1.0308 -1.0375
H 3.2022 0.6093 -1.8863
N -1.1696 -0.7578 1.8461
H 0.4153 1.3627 2.4306
C -0.9761 -0.9214 0.4360
N -0.1139 0.1044 -1.5759
H 0.0768 3.4260 -0.9722
C -0.2190 0.2876 -0.1269
H 1.8926 0.4277 2.6402
H -3.4053 0.6207 0.4022
H -1.0063 -3.4505 1.4386
H 1.1609 1.7367 -1.7557
C 1.1396 0.4618 0.6174
H 0.6413 -1.6734 2.4876
H 2.5349 -0.6265 -2.9620
H -1.6430 3.7696 -1.0165
C -2.9184 1.2793 -0.3139
C 2.3473 -0.0493 -2.0596
H -0.3488 -4.0973 -0.0741
H 0.8313 0.9054 -3.2519
H -0.1585 -0.6215 3.6540
H 1.5427 1.4417 0.3505
H -3.5380 2.1693 -0.4254
C -0.9053 2.9684 -1.0815
H -1.9267 -3.2772 -0.0749
C -0.9222 -3.2837 0.3609
Br 3.9884 0.1568 0.8206
H -1.9575 -0.9975 -0.0390
C 2.1967 -0.5928 0.2523
H -2.8299 0.7864 -1.2839
P -1.2799 1.8253 0.3109
C 0.9239 0.4458 2.1408
H -1.8112 -1.4466 2.2110
H -0.9909 2.4865 -2.0552
H 2.1119 -1.4799 0.8667
H -0.0527 -0.8927 -1.7485
O -0.2349 -2.0877 0.0677

CO[C@H]1NCC[C@H]2[C@@H](Br)OCCN[C@]21P(C)C, C11H22BrN2O2P

Rotational constants (GHz): 0.519, 0.234, 0.219

39
C11H22BrN2O2P
H 0.2113 0.7942 3.3291
C -2.0530 1.1531 -1.7782
C 0.8453 -2.3802 -0.2847
C -0.4199 -1.5571 -0.0501
C -1.4137 2.5720 0.5487
O -0.3085 -2.3313 2.2354
H 2.5783 -2.3895 -1.5569
Br -2.0437 -3.7855 0.7287
H -0.6391 3.0305 -0.0601
H 2.9000 2.0068 -1.9437
H 1.0869 -1.8894 -2.3665
H -2.0017 -1.4406 1.4536
H 0.2509 0.2841 -1.9878
P -1.8062 0.8571 0.0195
H -1.2822 1.7858 -2.2187
C -1.1691 -2.0845 1.1762
H -3.0182 1.6466 -1.8929
C -0.1108 -0.0426 0.1080
H 1.0463 1.1072 1.3021
C -0.2118 0.1187 2.5843
C 0.8171 0.3775 -1.0455
N 2.0152 -0.4391 -1.1084
H -1.1040 2.5848 1.5926
H -2.1043 0.2078 -2.3178
H -2.3346 3.1510 0.4729
O 1.1471 1.7306 -0.8538
H -1.0010 -1.3624 3.9285
H -1.2509 0.4339 2.4342
H 1.8004 3.3844 -1.8091
H -1.0863 -1.6619 -0.9133
C -0.1974 -1.2807 3.1890
H 2.6075 -0.0765 -1.8453
C 1.8500 2.3063 -1.9346
H 0.5668 -3.4150 -0.4864
H 1.4482 -2.3590 0.6199
H 0.7548 -1.4669 3.6805
C 1.6600 -1.8191 -1.4273
H 1.3876 2.0358 -2.8895
N 0.5827 0.2129 1.3675

CO[C@H]1NCC[C@@H]2CCC[C@H](CO)[C@@H]21, C11H21NO2

Rotational constants (GHz): 0.796, 0.702, 0.463

35
C11H21NO2
H -1.6772 2.0812 -3.2003
H -1.7460 0.3250 -2.9380
C -0.5528 -1.9823 1.8194
H -2.9991 1.3181 1.5711
C -2.2274 1.3357 0.8006
H -1.3487 2.7171 -0.1749
N 1.4379 0.5136 -1.7275
H 3.0517 0.6720 0.5007
C 0.1468 0.4127 -1.0608
H 1.7797 1.4557 -1.5602
C 0.2277 0.5644 0.4591
C -1.0951 0.4068 1.2327
H 1.4326 -0.1224 2.0805
H -2.5238 -1.0958 1.8054
C 2.4118 -0.4418 -1.2076
H -1.8364 -1.3456 0.2141
C -1.5934 -1.0367 1.2361
H 1.5236 -2.4985 1.5079
C -1.1050 1.2098 -2.8964
H 3.2999 -1.0624 0.6659
H -0.9117 -3.0122 1.7931
H -0.2798 -0.5619 -1.3321
C 1.2719 -0.4166 1.0379
C 0.7601 -1.8597 1.0583
H 2.0672 -1.4458 -1.4631
H 0.5950 1.5825 0.6321
H -0.3871 -1.7278 2.8703
H 0.6123 -2.2254 0.0387
O -1.8348 2.6850 0.6555
H -0.8491 0.6713 2.2683
O -0.6754 1.4421 -1.5646
H -2.6781 0.9649 -0.1247
H 3.3533 -0.2893 -1.7342
H -0.2541 1.0711 -3.5608
C 2.6034 -0.3050 0.2976

CO[C@H]1NCCC[C@]1(C(F)F)[C@@H](O)C(C)C, C11H21F2NO2

Rotational constants (GHz): 0.681, 0.463, 0.382

37
C11H21F2NO2
C 2.9254 -0.4869 -1.1698
F -2.3719 0.8732 -1.0937
H -2.7821 -2.5713 -0.5021
F -0.6704 2.0857 -1.7148
H 1.4693 2.3404 -0.9969
H 3.0882 -1.0720 -2.0697
H -0.3467 -4.1711 -0.0688
H 1.8228 2.3251 1.8993
C -0.8076 -0.8211 0.6537
C -0.3602 0.5795 0.1195
H 3.1842 -1.0892 -0.2943
O -2.0907 -0.7722 1.2597
H -0.5242 1.1708 2.1609
H -0.4283 3.5283 0.2308
H 1.9482 3.7371 0.8607
C -0.4073 -3.2805 0.5564
H -1.2029 -3.4313 1.2870
H -1.8451 1.7373 1.1824
C -0.7648 1.6169 1.1917
H -2.2380 -1.4471 -1.7458
C -1.9380 -2.2964 -1.1352
H -0.7498 0.1251 -1.9809
H 0.5356 -3.1824 1.0957
O 1.5471 -0.1523 -1.1471
C -0.6922 -2.0404 -0.2878
H -1.7490 -3.1331 -1.8068
H 1.5921 0.1539 0.8925
C 1.4348 2.7848 0.9854
C 1.1842 0.6084 -0.0238
C -0.0698 2.9712 1.0964
H 0.1556 -1.8713 -0.9489
H 3.5472 0.4057 -1.1861
N 1.7910 1.9190 -0.1331
H -2.7307 -0.5542 0.5773
C -1.0064 0.8581 -1.2221
H -0.1334 -1.0052 1.4945
H -0.3160 3.5575 1.9838